Conformers (computed, isolated molecules, atoms numbered as in the SMILES, hydrogens last, machine-learned potential, ±0.004 eV):

CS(=O)(=O)CCB(O)O

{"conformer": "1", "shape": "C1-S2-C5-C6 -175°; S2-C5-C6-B7 -79°; C5-C6-B7-O8 34°; C6-B7-O8-H17 5°; C6-B7-O9-H18 -177°; hydrogen bond O8-H···O4 1.81 Å", "delta_e_ev": 0.000}
{"conformer": "2", "shape": "C1-S2-C5-C6 -179°; S2-C5-C6-B7 -179°; C5-C6-B7-O8 179°; C6-B7-O8-H17 0°; C6-B7-O9-H18 180°", "delta_e_ev": 0.116}
{"conformer": "3", "shape": "C1-S2-C5-C6 -65°; S2-C5-C6-B7 -80°; C5-C6-B7-O8 38°; C6-B7-O8-H17 6°; C6-B7-O9-H18 3°; hydrogen bond O8-H···O3 1.82 Å", "delta_e_ev": 0.172}
{"conformer": "4", "shape": "C1-S2-C5-C6 -61°; S2-C5-C6-B7 -56°; C5-C6-B7-O8 123°; C6-B7-O8-H17 -179°; C6-B7-O9-H18 174°", "delta_e_ev": 0.218}

CC(C)COc1cccc(F)c1

{"conformer": "1", "shape": "C1-C2-C4-O5 -61°; C2-C4-O5-C6 179°; C4-O5-C6-C7 -179°", "delta_e_ev": 0.000}
{"conformer": "2", "shape": "C1-C2-C4-O5 -62°; C2-C4-O5-C6 178°; C4-O5-C6-C7 0°", "delta_e_ev": 0.004}
{"conformer": "3", "shape": "C1-C2-C4-O5 -62°; C2-C4-O5-C6 -180°; C4-O5-C6-C7 179°", "delta_e_ev": 0.014}
{"conformer": "4", "shape": "C1-C2-C4-O5 59°; C2-C4-O5-C6 80°; C4-O5-C6-C7 -180°", "delta_e_ev": 0.040}

O=C=C(F)CCF

{"conformer": "1", "shape": "C2-C3-C5-C6 111°; C3-C5-C6-F7 -68°", "delta_e_ev": 0.000}
{"conformer": "2", "shape": "C2-C3-C5-C6 109°; C3-C5-C6-F7 65°", "delta_e_ev": 0.064}

COC(F)(CF)OC

{"conformer": "1", "shape": "C1-O2-C3-F4 -54°; O2-C3-C5-F6 -66°; O2-C3-O7-C8 50°", "delta_e_ev": 0.000}
{"conformer": "2", "shape": "C1-O2-C3-F4 57°; O2-C3-C5-F6 172°; O2-C3-O7-C8 -66°", "delta_e_ev": 0.028}
{"conformer": "3", "shape": "C1-O2-C3-F4 -39°; O2-C3-C5-F6 -174°; O2-C3-O7-C8 62°", "delta_e_ev": 0.058}
{"conformer": "4", "shape": "C1-O2-C3-F4 155°; O2-C3-C5-F6 62°; O2-C3-O7-C8 -114°", "delta_e_ev": 0.296}

NC(=O)/C=C/C=N/Br

{"conformer": "1", "shape": "H9-N1-C2-O3 180°; N1-C2-C4-C5 180°; C4-C5-C6-N7 -180°", "delta_e_ev": 0.000}
{"conformer": "2", "shape": "H9-N1-C2-O3 -162°; N1-C2-C4-C5 21°; C4-C5-C6-N7 179°", "delta_e_ev": 0.038}
{"conformer": "3", "shape": "H9-N1-C2-O3 1°; N1-C2-C4-C5 -179°; C4-C5-C6-N7 0°", "delta_e_ev": 0.080}
{"conformer": "4", "shape": "H9-N1-C2-O3 158°; N1-C2-C4-C5 -29°; C4-C5-C6-N7 -23°", "delta_e_ev": 0.185}

NC(=O)/C=C/C=N\Br

{"conformer": "1", "shape": "H9-N1-C2-O3 0°; N1-C2-C4-C5 180°; C4-C5-C6-N7 180°", "delta_e_ev": 0.000}
{"conformer": "2", "shape": "H9-N1-C2-O3 -7°; N1-C2-C4-C5 24°; C4-C5-C6-N7 180°", "delta_e_ev": 0.032}
{"conformer": "3", "shape": "H9-N1-C2-O3 1°; N1-C2-C4-C5 179°; C4-C5-C6-N7 38°", "delta_e_ev": 0.152}
{"conformer": "4", "shape": "H9-N1-C2-O3 -9°; N1-C2-C4-C5 31°; C4-C5-C6-N7 43°", "delta_e_ev": 0.243}